## Vibrations, calculated (isolated molecules, harmonic)

### COC(CS)(OC)c1ccco1, C8H12O3S

Vibrational wavenumbers, cm⁻¹: 54, 66, 87, 120, 131, 139, 167, 180, 191, 242, 282, 310, 357, 382, 392, 471, 595, 610, 666, 717, 755, 783, 813, 839, 887, 894, 898, 955, 1004, 1024, 1053, 1092, 1111, 1132, 1164, 1177, 1184, 1187, 1218, 1226, 1248, 1264, 1296, 1334, 1419, 1466, 1472, 1480, 1500, 1506, 1517, 1524, 1546, 1641, 2696, 3031, 3032, 3088, 3102, 3104, 3146, 3150, 3152, 3262, 3282, 3293
Zero-point energy: 503.1 kJ/mol
Entropy at 298.15 K (vibrations below 60 cm^-1 counted as 60): 474.1 J/(mol K)
Rotational constants (GHz): 1.037, 0.752, 0.564

### O=C(OCCNc1ccccc1)Sc1nnccc1/C=N\O, C14H14N4O3S

Vibrational wavenumbers, cm⁻¹: 7, 17, 31, 45, 49, 58, 81, 87, 98, 127, 181, 194, 218, 238, 257, 272, 316, 350, 358, 397, 411, 415, 431, 461, 472, 485, 512, 517, 533, 561, 604, 618, 625, 672, 699, 699, 761, 774, 797, 805, 825, 829, 864, 878, 878, 885, 920, 932, 950, 974, 990, 1002, 1011, 1040, 1052, 1054, 1099, 1106, 1110, 1147, 1161, 1167, 1173, 1186, 1204, 1264, 1270, 1293, 1314, 1348, 1355, 1357, 1364, 1386, 1399, 1416, 1449, 1475, 1492, 1497, 1533, 1561, 1573, 1604, 1637, 1655, 1686, 1781, 3043, 3078, 3120, 3142, 3168, 3183, 3191, 3195, 3199, 3209, 3214, 3248, 3600, 3837
Zero-point energy: 716.6 kJ/mol
Entropy at 298.15 K (vibrations below 60 cm^-1 counted as 60): 618.0 J/(mol K)
Rotational constants (GHz): 0.377, 0.226, 0.164

### CC(=O)N[C@H](O)C[C@@H]1CCCCOCC1, C11H21NO3

Vibrational wavenumbers, cm⁻¹: 10, 34, 46, 59, 101, 126, 138, 188, 209, 219, 234, 242, 292, 324, 362, 382, 406, 414, 460, 476, 497, 527, 541, 563, 584, 628, 691, 757, 812, 838, 861, 876, 880, 925, 959, 972, 978, 1016, 1019, 1051, 1062, 1067, 1085, 1094, 1110, 1120, 1150, 1156, 1186, 1219, 1237, 1248, 1268, 1271, 1280, 1306, 1308, 1319, 1334, 1366, 1377, 1384, 1400, 1401, 1404, 1408, 1416, 1418, 1424, 1447, 1477, 1480, 1481, 1494, 1496, 1503, 1506, 1506, 1523, 1545, 1730, 2987, 3004, 3017, 3025, 3027, 3028, 3033, 3051, 3059, 3062, 3065, 3066, 3073, 3080, 3085, 3090, 3106, 3146, 3148, 3642, 3763
Zero-point energy: 844.9 kJ/mol
Entropy at 298.15 K (vibrations below 60 cm^-1 counted as 60): 529.1 J/(mol K)
Rotational constants (GHz): 1.209, 0.257, 0.246

### CC(=O)NCCc1cccc(O)c1, C10H13NO2

Vibrational wavenumbers, cm⁻¹: 19, 29, 45, 56, 103, 123, 231, 244, 283, 318, 352, 397, 444, 448, 455, 474, 525, 544, 618, 628, 658, 709, 739, 796, 835, 877, 901, 918, 930, 988, 998, 1013, 1016, 1056, 1064, 1104, 1136, 1175, 1194, 1200, 1221, 1272, 1304, 1314, 1345, 1354, 1374, 1400, 1408, 1477, 1480, 1488, 1496, 1502, 1541, 1557, 1651, 1660, 1745, 3053, 3056, 3068, 3110, 3128, 3136, 3150, 3155, 3175, 3195, 3213, 3655, 3841
Zero-point energy: 569.2 kJ/mol
Entropy at 298.15 K (vibrations below 60 cm^-1 counted as 60): 476.4 J/(mol K)
Rotational constants (GHz): 1.242, 0.516, 0.414

### O=C(CC(F)F)NCOc1ccccc1, C10H11F2NO2

Vibrational wavenumbers, cm⁻¹: 17, 25, 51, 79, 80, 104, 166, 202, 238, 295, 340, 378, 421, 424, 455, 505, 515, 532, 565, 612, 628, 647, 707, 758, 768, 794, 848, 906, 919, 939, 986, 1001, 1015, 1033, 1046, 1083, 1101, 1111, 1118, 1146, 1161, 1171, 1203, 1214, 1250, 1278, 1308, 1334, 1354, 1367, 1407, 1427, 1436, 1473, 1493, 1526, 1535, 1566, 1641, 1651, 1751, 3078, 3090, 3129, 3144, 3148, 3185, 3192, 3204, 3208, 3213, 3648
Zero-point energy: 534.4 kJ/mol
Entropy at 298.15 K (vibrations below 60 cm^-1 counted as 60): 494.6 J/(mol K)
Rotational constants (GHz): 1.390, 0.251, 0.232

### CS(=O)(=O)OC/C=C/CO, C5H10O4S

Vibrational wavenumbers, cm⁻¹: 36, 44, 58, 116, 191, 208, 214, 246, 291, 322, 355, 380, 448, 471, 518, 576, 664, 733, 780, 828, 909, 970, 989, 990, 1001, 1010, 1016, 1127, 1150, 1207, 1221, 1264, 1314, 1335, 1366, 1389, 1395, 1405, 1423, 1465, 1467, 1500, 1502, 1729, 3013, 3074, 3079, 3083, 3143, 3151, 3180, 3187, 3191, 3822
Zero-point energy: 416.0 kJ/mol
Entropy at 298.15 K (vibrations below 60 cm^-1 counted as 60): 443.0 J/(mol K)
Rotational constants (GHz): 2.384, 0.620, 0.583